## Geometry and vibrations (computed, isolated molecules, Å, at the energy minimum)

### CCCOC(=O)[C@@H](O)C(C)C, C8H16O3

Harmonic vibrations (cm^-1): 25, 55, 69, 83, 130, 155, 201, 219, 236, 243, 272, 300, 308, 360, 398, 413, 432, 492, 609, 659, 770, 804, 850, 900, 921, 932, 942, 967, 981, 1010, 1057, 1092, 1137, 1144, 1181, 1184, 1214, 1258, 1281, 1304, 1314, 1335, 1354, 1380, 1386, 1408, 1417, 1424, 1425, 1464, 1488, 1493, 1503, 1504, 1512, 1516, 1519, 1520, 1778, 3020, 3034, 3037, 3042, 3047, 3049, 3062, 3089, 3106, 3111, 3115, 3121, 3122, 3127, 3129, 3743
Zero-point energy: 624 kJ/mol
Entropy at 298.15 K (vibrations below 60 cm^-1 counted as 60): 476.6 J/(mol K)
Rotational constants (GHz): 1.667, 0.643, 0.530

27
CCCOC(=O)[C@@H](O)C(C)C C8H16O3
H 2.6680 -1.4063 -1.0861
O -0.8769 -1.8315 2.2573
C -3.0311 -0.1876 1.2603
H 3.1336 0.2509 -2.8192
C 1.4379 1.5391 -2.4729
O 0.7854 -0.6679 -0.6704
H 0.0363 -1.9022 2.5620
C 2.1486 -0.4495 -1.0905
H 0.0930 1.3218 1.4127
H -3.5954 0.7400 1.1687
C -1.5774 0.0327 0.8645
C 0.6387 -1.1217 0.5714
H 1.9533 2.2250 -1.8001
C 2.1044 0.1712 -2.4650
H 1.5866 -0.5077 -3.1438
H -3.5042 -0.9376 0.6259
C -0.9293 1.1071 1.7277
O 1.5528 -1.3624 1.3241
C -0.8146 -1.2947 0.9592
H -1.4977 2.0343 1.6670
H -0.9058 0.7906 2.7699
H -3.0935 -0.5287 2.2924
H 1.4509 1.9739 -3.4704
H 2.6321 0.2054 -0.3660
H -1.2612 -2.0023 0.2528
H -1.5357 0.3408 -0.1829
H 0.4012 1.4673 -2.1489

### N[C@@]1(S(N)(=O)=O)O[C@@H](S)[C@H](F)S[C@@]2(B(O)O)CCSC[C@H]21, C8H16BFN2O5S4

Harmonic vibrations (cm^-1): 42, 60, 71, 87, 96, 111, 127, 136, 153, 163, 180, 189, 209, 219, 239, 248, 256, 275, 279, 310, 317, 323, 339, 351, 379, 391, 401, 418, 438, 446, 463, 490, 504, 537, 543, 546, 596, 608, 651, 670, 679, 700, 724, 738, 763, 798, 805, 826, 860, 870, 885, 914, 925, 961, 979, 994, 1011, 1023, 1036, 1052, 1059, 1079, 1107, 1113, 1129, 1148, 1175, 1199, 1211, 1235, 1250, 1261, 1287, 1303, 1324, 1338, 1344, 1351, 1371, 1376, 1386, 1398, 1410, 1412, 1469, 1475, 1479, 1605, 1656, 2712, 3024, 3045, 3052, 3054, 3077, 3113, 3115, 3124, 3134, 3492, 3520, 3609, 3625, 3772, 3843
Zero-point energy: 722 kJ/mol
Entropy at 298.15 K (vibrations below 60 cm^-1 counted as 60): 632.7 J/(mol K)
Rotational constants (GHz): 0.285, 0.249, 0.182

37
N[C@@]1(S(N)(=O)=O)O[C@@H](S)[C@H](F)S[C@@]2(B(O)O)CCSC[C@H]21 C8H16BFN2O5S4
C 1.9131 -0.6513 1.3054
H -0.9643 -2.3503 1.8624
O -2.6059 -1.0923 -1.0793
C 0.2903 -0.2633 -2.5825
H 1.8327 2.2711 -0.9981
H 2.5727 1.0623 -0.1537
H 1.5473 -3.4044 0.4736
O 1.1923 2.3050 2.3449
S 0.3702 2.5821 1.2106
S 0.1140 2.3870 -3.1027
S 1.8651 -2.0575 2.4316
N -1.1788 2.6100 1.7103
C 0.5629 1.1401 0.0788
H 2.4296 0.1414 1.8463
H -2.1059 -1.5755 -1.7466
O 0.5706 3.7477 0.4114
O -0.5953 1.2214 -0.7444
H -3.3882 -0.0939 0.9332
H 0.7792 -4.0772 1.9105
B -1.8372 -0.7686 -0.0049
C 0.5195 -0.1754 0.9018
H -1.4513 1.7610 2.1900
C -0.4992 0.9752 -2.1343
H -0.9656 -3.2783 0.3621
H -1.7995 2.8054 0.9367
C -0.3225 -1.2258 0.1562
S 0.4147 -1.6893 -1.4577
H -0.0183 0.0298 1.8313
C -0.3969 -2.5535 0.9513
H -1.5296 0.7993 -2.4287
O -2.4434 -0.1876 1.0777
F -0.3649 -0.7151 -3.7218
C 0.9409 -3.1599 1.3462
N 1.7523 1.3080 -0.6879
H -0.9981 3.1183 -2.9764
H 2.4948 -0.9358 0.4279
H 1.3029 -0.0102 -2.8813

### N[C@@]1(S(N)(=O)=O)O[C@@H](S)[C@H](F)S[C@]2(B(O)O)CCSC[C@@H]21, C8H16BFN2O5S4

Harmonic vibrations (cm^-1): 32, 53, 68, 80, 94, 112, 120, 135, 148, 168, 170, 177, 195, 211, 227, 234, 252, 261, 277, 285, 302, 318, 338, 354, 377, 384, 407, 416, 434, 454, 481, 491, 500, 521, 548, 555, 565, 621, 633, 660, 670, 684, 723, 747, 761, 791, 804, 812, 847, 888, 902, 914, 931, 942, 971, 998, 1024, 1033, 1048, 1059, 1069, 1076, 1085, 1093, 1114, 1153, 1174, 1192, 1213, 1231, 1238, 1245, 1306, 1314, 1330, 1337, 1348, 1355, 1367, 1378, 1386, 1391, 1400, 1416, 1475, 1479, 1487, 1585, 1657, 2714, 3017, 3050, 3056, 3078, 3081, 3111, 3115, 3129, 3143, 3481, 3543, 3574, 3662, 3772, 3846
Zero-point energy: 721 kJ/mol
Entropy at 298.15 K (vibrations below 60 cm^-1 counted as 60): 639.2 J/(mol K)
Rotational constants (GHz): 0.273, 0.245, 0.182

37
N[C@@]1(S(N)(=O)=O)O[C@@H](S)[C@H](F)S[C@]2(B(O)O)CCSC[C@@H]21 C8H16BFN2O5S4
H -1.5250 1.0713 1.4414
S 0.9155 2.9193 -2.5035
C -0.7714 0.7959 -2.3374
O 0.2588 -2.2481 -2.6027
N 0.6723 2.5371 2.4549
H 0.1027 0.2692 -2.7102
S -2.5546 -0.9579 2.0360
H 2.2897 1.1788 -0.9931
O 2.6296 2.5038 0.9176
C -1.1231 0.1199 1.7787
N 1.6752 0.4084 -0.7524
S -1.8416 -0.3249 -1.3885
H 0.7200 2.3167 3.4386
C -1.7320 -2.4992 1.6312
H -1.2688 2.6969 -1.5519
H -0.5970 -1.9215 -2.9023
H -2.4237 -3.3068 1.8645
H -0.8518 -2.6256 2.2624
O -0.0941 1.8650 -0.1997
H 2.1174 -2.9772 -1.2858
S 1.7230 1.6266 1.5929
H 2.2222 -0.3776 -0.4218
O 2.1953 0.5845 2.4532
H -2.2983 -2.6516 -0.4226
C 0.7373 0.8173 0.2413
H 0.7405 4.0989 -1.8996
O 1.5953 -2.4400 -0.6849
H 0.7646 3.5210 2.2521
C -0.0710 -0.3904 0.7763
F -1.5301 1.2053 -3.4145
H 0.6491 -1.0159 1.3106
C -0.3894 2.0578 -1.5664
H -0.7677 -3.4134 -0.0317
B 0.4766 -1.9414 -1.2976
C -0.6252 -1.2504 -0.3793
C -1.3815 -2.5267 0.1542
H -0.6390 0.2750 2.7400

### N[C@@]1(S(N)(=O)=O)O[C@@H](S)[C@H](F)S[C@]2(B(O)O)CCSC[C@H]21, C8H16BFN2O5S4

Harmonic vibrations (cm^-1): 39, 67, 73, 91, 101, 112, 117, 129, 148, 161, 171, 195, 209, 221, 234, 254, 265, 277, 287, 292, 315, 318, 339, 351, 378, 386, 398, 420, 440, 451, 455, 474, 488, 510, 552, 567, 577, 632, 640, 662, 681, 701, 711, 746, 767, 791, 799, 827, 844, 876, 885, 910, 922, 948, 977, 998, 1023, 1029, 1053, 1071, 1074, 1081, 1085, 1091, 1120, 1152, 1185, 1186, 1207, 1232, 1246, 1252, 1310, 1314, 1321, 1335, 1344, 1349, 1358, 1375, 1383, 1393, 1405, 1418, 1465, 1478, 1486, 1579, 1654, 2714, 3019, 3055, 3060, 3071, 3098, 3114, 3114, 3127, 3157, 3490, 3538, 3587, 3656, 3752, 3832
Zero-point energy: 721 kJ/mol
Entropy at 298.15 K (vibrations below 60 cm^-1 counted as 60): 633.5 J/(mol K)
Rotational constants (GHz): 0.288, 0.247, 0.164

37
N[C@@]1(S(N)(=O)=O)O[C@@H](S)[C@H](F)S[C@]2(B(O)O)CCSC[C@H]21 C8H16BFN2O5S4
S -0.6128 -1.0651 2.6138
H 0.2986 4.6107 -0.5582
H -1.8945 -0.6402 -0.0913
H -1.0718 1.4133 2.3172
H 0.3866 -1.4784 -2.0812
O 0.3771 -0.4790 3.4607
N -0.5488 -2.7018 2.6527
S 0.5824 -3.8184 -0.5597
H -2.6100 1.0863 -2.2840
H 1.8422 2.7049 -0.3250
H 1.1919 2.7987 -1.9615
C 1.4594 -2.2322 -0.3370
C 0.1700 0.7547 0.6607
C 0.9324 2.5903 -0.9202
C 0.4584 1.1113 -0.8216
O -0.4684 0.7575 -3.2095
H 1.4259 -4.5468 0.1772
C -0.0957 3.6022 -0.4434
H 1.0897 0.9317 1.2231
S -0.4460 3.3967 1.3084
H 2.5083 -2.4653 -0.1727
O 1.0980 -1.4862 0.8020
F 2.2605 -2.0523 -2.5245
O -2.0281 1.1365 -1.5205
H -1.3216 -3.0656 3.1913
H -1.8706 1.5506 0.7585
H 0.3507 -3.0567 2.9412
C -0.9177 1.6573 1.2704
H 0.4763 0.6466 -3.3701
B -0.7252 0.9531 -1.8899
N -1.0955 -1.2598 -0.0447
H -1.0214 3.5347 -1.0151
O -2.0003 -0.7440 2.7688
C 1.3823 -1.4545 -1.6464
C -0.1174 -0.7550 0.8545
S 1.9513 0.2522 -1.4547
H -1.3961 -2.1880 0.2305

### C=C[C@@H](O)/C=C\C(=O)c1ccc(C#N)cc1, C13H11NO2

Harmonic vibrations (cm^-1): 21, 39, 65, 82, 95, 103, 146, 172, 202, 248, 282, 310, 344, 375, 404, 407, 450, 506, 517, 550, 558, 573, 591, 650, 679, 705, 749, 780, 806, 838, 861, 882, 942, 950, 986, 1004, 1006, 1016, 1028, 1042, 1056, 1092, 1127, 1134, 1197, 1218, 1232, 1267, 1286, 1312, 1318, 1328, 1337, 1410, 1429, 1446, 1478, 1542, 1607, 1653, 1661, 1701, 1706, 2283, 3028, 3146, 3157, 3162, 3187, 3202, 3206, 3216, 3219, 3240, 3749
Zero-point energy: 546 kJ/mol
Entropy at 298.15 K (vibrations below 60 cm^-1 counted as 60): 512.9 J/(mol K)
Rotational constants (GHz): 1.702, 0.196, 0.187

27
C=C[C@@H](O)/C=C\C(=O)c1ccc(C#N)cc1 C13H11NO2
C 0.7922 2.4721 0.7530
H 0.9271 -1.5907 1.1311
H 2.2404 -0.4388 -0.2311
N 5.0378 4.4422 -0.4194
C -2.3691 -1.7904 -0.0427
C -2.9830 -2.9651 -0.7340
C 0.9281 1.1064 0.4944
H -2.8697 -0.5923 1.3599
H -3.2738 -3.7882 -0.0909
H 1.7543 4.3919 0.7257
C -0.0391 -1.2410 0.7932
H -3.5931 -3.9037 -2.5183
C 4.1515 3.7237 -0.2219
C 3.0534 2.8326 0.0220
C -0.2510 0.2205 0.7327
H -2.2908 -0.9593 -0.7498
O -3.2155 -1.4350 1.0403
H -0.1515 2.8368 1.1309
C 3.1952 1.4716 -0.2482
C 1.8493 3.3352 0.5242
C -3.1623 -3.0310 -2.0505
O -1.3587 0.7157 0.8874
H 4.1278 1.0983 -0.6445
H -0.7584 -3.1854 0.5854
C -0.9882 -2.1320 0.4719
C 2.1325 0.6124 -0.0068
H -2.8854 -2.2065 -2.6942

### Cc1c(C(=O)Nc2nnno2)ccc(CCO)c1[C@@H](/C=N/O)CO, C14H17N5O5

Harmonic vibrations (cm^-1): 21, 32, 37, 41, 56, 67, 75, 81, 94, 121, 135, 144, 157, 168, 185, 189, 212, 223, 259, 270, 286, 320, 334, 344, 350, 364, 379, 383, 413, 444, 479, 496, 532, 544, 566, 583, 606, 626, 641, 671, 672, 727, 758, 761, 770, 797, 848, 875, 882, 902, 911, 937, 951, 975, 983, 1002, 1008, 1031, 1050, 1053, 1058, 1070, 1092, 1104, 1121, 1154, 1161, 1187, 1194, 1217, 1236, 1249, 1269, 1271, 1285, 1293, 1311, 1328, 1374, 1380, 1392, 1409, 1425, 1440, 1443, 1447, 1451, 1453, 1484, 1504, 1506, 1508, 1520, 1523, 1526, 1615, 1620, 1640, 1703, 1791, 3010, 3032, 3050, 3052, 3063, 3092, 3105, 3115, 3118, 3147, 3171, 3186, 3188, 3624, 3782, 3843, 3855
Zero-point energy: 837 kJ/mol
Entropy at 298.15 K (vibrations below 60 cm^-1 counted as 60): 681.9 J/(mol K)
Rotational constants (GHz): 0.400, 0.113, 0.100

41
Cc1c(C(=O)Nc2nnno2)ccc(CCO)c1[C@@H](/C=N/O)CO C14H17N5O5
O -1.8954 -2.4555 -2.1061
H 1.4017 4.5557 1.3366
C 0.8262 3.6368 1.2000
H 3.3756 -2.8374 3.2647
H 4.5281 -0.6986 0.8749
C -0.8344 1.9826 -1.0686
C -2.2041 -1.4772 -1.4747
H 1.0420 3.7310 -0.9054
H -1.1214 2.9893 -1.3433
O -4.5400 -3.0423 -2.1821
C 2.1093 0.2576 0.6077
C 0.3852 1.7684 -0.4312
H -2.6094 1.1049 -1.8770
H 2.4013 1.2165 1.0324
C 0.7720 0.4596 -0.0872
C 1.2132 2.9923 -0.1210
N -6.5679 -2.7484 -1.4762
H 3.0205 -1.1220 -0.8017
O 1.0989 2.7159 2.2479
N -5.8066 -1.7641 -0.9111
C 0.3289 -2.0512 -0.0869
H 0.8529 3.1201 3.0812
O 2.6556 -2.2044 3.2223
H -0.1711 -2.7527 -0.7441
H 0.0549 -2.2896 0.9424
H 2.2807 2.7789 -0.1204
N -3.5272 -1.2394 -1.0823
C -0.0541 -0.6316 -0.4271
H 1.3975 -2.2112 -0.1765
H 1.2069 -0.4931 2.5107
C -4.6107 -2.0065 -1.3809
H -3.7198 -0.4676 -0.4653
O 4.4984 -0.0418 0.1715
H 3.1803 0.5806 -1.2170
C -1.6735 0.9257 -1.3643
C 3.2068 -0.1272 -0.3889
H -0.2374 3.8918 1.1819
N 2.9153 -1.5177 2.0266
N -5.9177 -3.5121 -2.2105
C -1.2836 -0.3759 -1.0559
C 2.0220 -0.6399 1.8050